**Computed bonds broken and formed (gas phase, 298.15 K, bond dissociation enthalpies in kJ/mol, ±2 kJ/mol)**

CSCN(C)C=O + hydrogen ([H][H]) → CN(C=O)CS + methane (C)
Broken: S-C in CSCN(C)C=O 315, H-H in hydrogen ([H][H]) 435
Formed: S-H in CN(C=O)CS 369, C-H in methane (C) 438
ΔH = 750 - 807 = -57 kJ/mol

COCc1ccncn1 + chloromethane (CCl) → methane (C) + COC(Cl)c1ccncn1
Broken: H-C in COCc1ccncn1 349, C-Cl in chloromethane (CCl) 350
Formed: H-C in methane (C) 438, C-Cl in COC(Cl)c1ccncn1 292
ΔH = 699 - 730 = -31 kJ/mol

COc1cncc(C)c1 + chlorine (ClCl) → hydrogen chloride (Cl) + COc1cnc(Cl)c(C)c1
Broken: H-C in COc1cncc(C)c1 450, Cl-Cl in chlorine (ClCl) 242
Formed: H-Cl in hydrogen chloride (Cl) 431, C-Cl in COc1cnc(Cl)c(C)c1 392
ΔH = 692 - 823 = -131 kJ/mol